**Electron affinities of radicals (calculated, gas phase, 298.15 K, ±0.5 kcal/mol)**

radical,anion,electron affinity (kcal/mol)
CO[C](O)C(=O)OCS,CO[C-](O)C(=O)OCS,30.9
COC([O])C(=O)OCS,COC([O-])C(=O)OCS,68.0
COC(O)C(=O)OC[S],COC(O)C(=O)OC[S-],62.8
CO[C](O)C(=O)OCSC,CO[C-](O)C(=O)OCSC,30.9
COC([O])C(=O)OCSC,COC([O-])C(=O)OCSC,70.5
CO[C](O)C(=O)OCc1ccccc1,CO[C-](O)C(=O)OCc1ccccc1,28.2
COC([O])C(=O)OCc1ccccc1,COC([O-])C(=O)OCc1ccccc1,68.2
COCOC(=O)[C](O)C(=O)O,COCOC(=O)[C-](O)C(=O)O,57.1
COCOC(=O)C(O)C([O])=O,COCOC(=O)C(O)C(=O)[O-],101.1
COCOC(=O)[C](O)C(C)(C)C,COCOC(=O)[C-](O)C(C)(C)C,34.7
COCOC(=O)C([O])C(C)(C)C,COCOC(=O)C([O-])C(C)(C)C,61.4
COCOC(=O)[C](O)C=O,COCOC(=O)[C-](O)C=O,56.8
COCOC(=O)C([O])C=O,COCOC(=O)C([O-])C=O,71.2